# Calculated conformers (isolated molecules, atoms numbered as in the SMILES, hydrogens last, from a machine-learned potential, ±0.1 kcal/mol)

## C[Si](C)(C)CC(=N)OCCCl

conformer	shape	relative energy (kcal/mol)
1	C1-Si2-C5-C6 163°; Si2-C5-C6-N7 -107°; C5-C6-O8-C9 -178°; C6-O8-C9-C10 78°; O8-C9-C10-Cl11 62°	0.00
2	C1-Si2-C5-C6 -59°; Si2-C5-C6-N7 -93°; C5-C6-O8-C9 -180°; C6-O8-C9-C10 81°; O8-C9-C10-Cl11 176°	1.00
3	C1-Si2-C5-C6 -58°; Si2-C5-C6-N7 -90°; C5-C6-O8-C9 -175°; C6-O8-C9-C10 -82°; O8-C9-C10-Cl11 -175°	1.05
4	C1-Si2-C5-C6 179°; Si2-C5-C6-N7 -93°; C5-C6-O8-C9 -178°; C6-O8-C9-C10 -79°; O8-C9-C10-Cl11 -62°	1.13

## CC(C)CC(=O)c1cccc(S(C)(=O)=O)c1

conformer	shape	relative energy (kcal/mol)
1	C1-C2-C4-C5 -70°; C2-C4-C5-O6 -9°; C4-C5-C7-C8 -176°; C10-C11-S12-C13 -87°	0.00
2	C1-C2-C4-C5 167°; C2-C4-C5-O6 -7°; C4-C5-C7-C8 -179°; C10-C11-S12-C13 91°	0.04
3	C1-C2-C4-C5 71°; C2-C4-C5-O6 7°; C4-C5-C7-C8 -178°; C10-C11-S12-C13 -84°	0.05
4	C1-C2-C4-C5 -175°; C2-C4-C5-O6 -105°; C4-C5-C7-C8 -170°; C10-C11-S12-C13 -89°	0.13
5	C1-C2-C4-C5 62°; C2-C4-C5-O6 -102°; C4-C5-C7-C8 -177°; C10-C11-S12-C13 88°	0.30

## CCc1cc(C#COC(F)(F)F)c(Cl)c(C(F)F)c1O

conformer	shape	relative energy (kcal/mol)
1	C1-C2-C3-C4 101°; C7-O8-C9-F10 -61°; C13-C15-C16-F17 -107°; C15-C19-O20-H28 11°	0.00
2	C1-C2-C3-C4 100°; C7-O8-C9-F10 -61°; C13-C15-C16-F17 -137°; C15-C19-O20-H28 -10°	0.15
3	C1-C2-C3-C4 -101°; C7-O8-C9-F10 -61°; C13-C15-C16-F17 -107°; C15-C19-O20-H28 10°	0.20
4	C1-C2-C3-C4 0°; C7-O8-C9-F10 -62°; C13-C15-C16-F17 -137°; C15-C19-O20-H28 -10°	0.48
5	C1-C2-C3-C4 101°; C7-O8-C9-F10 -180°; C13-C15-C16-F17 59°; C15-C19-O20-H28 178°	3.79

## CC(C)c1ccncc1-c1ccccc1

conformer	shape	relative energy (kcal/mol)
1	C1-C2-C4-C5 -66°; C8-C9-C10-C11 123°	0.00
2	C1-C2-C4-C5 101°; C8-C9-C10-C11 78°	2.38

## C[C@H](O)[C@H](O)Br

conformer	shape	relative energy (kcal/mol)
1	C1-C2-O3-H11 -59°; C1-C2-C4-O5 -178°; C2-C4-O5-H13 -40°; hydrogen bond O5-H···O3 2.22 Å	0.00
2	C1-C2-O3-H11 180°; C1-C2-C4-O5 -62°; C2-C4-O5-H13 176°	1.93
3	C1-C2-O3-H11 60°; C1-C2-C4-O5 177°; C2-C4-O5-H13 -44°; hydrogen bond O5-H···O3 2.15 Å	2.92
4	C1-C2-O3-H11 66°; C1-C2-C4-O5 -54°; C2-C4-O5-H13 -177°	5.14

## O=C(Oc1cnc[nH]1)[C@H]1CCCC[C@@H]1B(O)O

conformer	shape	relative energy (kcal/mol)
1	O1-C2-O3-C4 -1°; C2-O3-C4-C5 -178°; O1-C2-C9-C10 95°; C13-C14-B15-O16 -25°; C14-B15-O16-H31 -178°; C2 on C9 equatorial; B15 on C14 equatorial; hydrogen bond N8-H···O1 2.05 Å	0.00
2	O1-C2-O3-C4 1°; C2-O3-C4-C5 -180°; O1-C2-C9-C10 -108°; C13-C14-B15-O16 -104°; C14-B15-O16-H31 179°; C2 on C9 equatorial; B15 on C14 equatorial; hydrogen bond N8-H···O1 2.04 Å	1.26
3	O1-C2-O3-C4 0°; C2-O3-C4-C5 -176°; O1-C2-C9-C10 136°; C13-C14-B15-O16 -119°; C14-B15-O16-H31 -9°; C2 on C9 equatorial; B15 on C14 equatorial; hydrogen bond N8-H···O1 2.07 Å; hydrogen bond O16-H···O1 2.01 Å	2.03
4	O1-C2-O3-C4 3°; C2-O3-C4-C5 173°; O1-C2-C9-C10 -90°; C13-C14-B15-O16 -99°; C14-B15-O16-H31 0°; C2 on C9 equatorial; B15 on C14 equatorial; hydrogen bond N8-H···O1 2.07 Å	2.90
5	O1-C2-O3-C4 0°; C2-O3-C4-C5 175°; O1-C2-C9-C10 0°; C13-C14-B15-O16 -149°; C14-B15-O16-H31 -176°; C2 on C9 axial; B15 on C14 axial; hydrogen bond N8-H···O1 2.05 Å	3.09